Conformers (computed, isolated molecules, atoms numbered as in the SMILES, hydrogens last, ±0.4 kJ/mol)

**C[Si](C)(C)[C@H]1CC[C@H](CO)C1=O**

conformer	shape	relative energy (kJ/mol)
1	C1-Si2-C5-C6 171°; C7-C8-C9-O10 178°; C8-C9-O10-H30 57°; hydrogen bond O10-H···O12 2.08 Å	0.0
2	C1-Si2-C5-C6 -69°; C7-C8-C9-O10 -63°; C8-C9-O10-H30 -72°	2.8
3	C1-Si2-C5-C6 179°; C7-C8-C9-O10 179°; C8-C9-O10-H30 43°; hydrogen bond O10-H···O12 2.04 Å	5.0
4	C1-Si2-C5-C6 -70°; C7-C8-C9-O10 -51°; C8-C9-O10-H30 -148°	11.0

**C[Si](C)(C)[C@H]1CC[C@@H](CO)C1=O**

conformer	shape	relative energy (kJ/mol)
1	C1-Si2-C5-C6 58°; C7-C8-C9-O10 -177°; C8-C9-O10-H30 -51°; hydrogen bond O10-H···O12 2.05 Å	0.0
2	C1-Si2-C5-C6 -177°; C7-C8-C9-O10 69°; C8-C9-O10-H30 74°	3.0
3	C1-Si2-C5-C6 -170°; C7-C8-C9-O10 54°; C8-C9-O10-H30 165°	7.5
4	C1-Si2-C5-C6 178°; C7-C8-C9-O10 -65°; C8-C9-O10-H30 -177°	10.9

**O=[N+]([O-])c1nc(Oc2ccc(CO)cc2)cc2nnn(CO)c12**

conformer	shape	relative energy (kJ/mol)
1	O1-N2-C4-N5 164°; N5-C6-O7-C8 4°; C6-O7-C8-C9 -102°; C10-C11-C12-O13 47°; C11-C12-O13-H28 56°; hydrogen bond O22-H···O1 2.05 Å	0.0
2	O1-N2-C4-N5 6°; N5-C6-O7-C8 5°; C6-O7-C8-C9 -109°; C10-C11-C12-O13 42°; C11-C12-O13-H28 58°; hydrogen bond O22-H···O3 2.04 Å	0.3
3	O1-N2-C4-N5 -145°; N5-C6-O7-C8 -2°; C6-O7-C8-C9 -80°; C10-C11-C12-O13 -138°; C11-C12-O13-H28 59°	8.8
4	O1-N2-C4-N5 -145°; N5-C6-O7-C8 -7°; C6-O7-C8-C9 -66°; C10-C11-C12-O13 -157°; C11-C12-O13-H28 -171°	11.8
5	O1-N2-C4-N5 -146°; N5-C6-O7-C8 -8°; C6-O7-C8-C9 -75°; C10-C11-C12-O13 -34°; C11-C12-O13-H28 171°	12.3

**C=CC/C(=N/O)OC(F)(F)F**

conformer	shape	relative energy (kJ/mol)
1	C1-C2-C3-C4 -123°; C2-C3-C4-N5 -106°; C4-N5-O6-H17 179°; C3-C4-O7-C8 53°; C4-O7-C8-F9 164°	0.0
2	C1-C2-C3-C4 119°; C2-C3-C4-N5 -112°; C4-N5-O6-H17 -180°; C3-C4-O7-C8 54°; C4-O7-C8-F9 164°	0.7
3	C1-C2-C3-C4 11°; C2-C3-C4-N5 -106°; C4-N5-O6-H17 179°; C3-C4-O7-C8 45°; C4-O7-C8-F9 167°	0.8
4	C1-C2-C3-C4 -124°; C2-C3-C4-N5 1°; C4-N5-O6-H17 -179°; C3-C4-O7-C8 -43°; C4-O7-C8-F9 -47°	1.8

**COC(=O)c1ccnnc1CN**

conformer	shape	relative energy (kJ/mol)
1	C1-O2-C3-O4 1°; O2-C3-C5-C6 22°; N9-C10-C11-N12 97°; C10-C11-N12-H20 -56°	0.0
2	C1-O2-C3-O4 6°; O2-C3-C5-C6 -137°; N9-C10-C11-N12 -124°; C10-C11-N12-H20 72°	3.6
3	C1-O2-C3-O4 -1°; O2-C3-C5-C6 -14°; N9-C10-C11-N12 11°; C10-C11-N12-H20 -51°	4.3
4	C1-O2-C3-O4 -1°; O2-C3-C5-C6 159°; N9-C10-C11-N12 16°; C10-C11-N12-H20 66°	6.1
5	C1-O2-C3-O4 -1°; O2-C3-C5-C6 -22°; N9-C10-C11-N12 27°; C10-C11-N12-H20 -47°	6.7

**C=C(C)N[C@H](C(=O)O)c1ccccc1**

conformer	shape	relative energy (kJ/mol)
1	C1-C2-N4-C5 -15°; C2-N4-C5-C6 -155°; N4-C5-C6-O7 -4°; C5-C6-O8-H22 179°; N4-C5-C9-C10 35°	0.0
2	C1-C2-N4-C5 -15°; C2-N4-C5-C6 -61°; N4-C5-C6-O7 -35°; C5-C6-O8-H22 177°; N4-C5-C9-C10 -105°	4.6
3	C1-C2-N4-C5 18°; C2-N4-C5-C6 -85°; N4-C5-C6-O7 160°; C5-C6-O8-H22 7°; N4-C5-C9-C10 -96°	7.1
4	C1-C2-N4-C5 -14°; C2-N4-C5-C6 -156°; N4-C5-C6-O7 160°; C5-C6-O8-H22 -179°; N4-C5-C9-C10 -159°	10.0